Relaxed molecules: calculated positions (Å); atoms in the order of the SMILES, hydrogens last

atom x y z
C1 -1.308 3.869 -1.124
C2 -1.069 2.497 -0.687
C3 -0.884 1.364 -0.318
C4 -0.616 0.003 0.117
Cl5 -2.030 -1.048 -0.306
C6 0.656 -0.552 -0.520
C7 1.015 -1.984 -0.142
C8 1.317 -2.209 1.329
O9 0.190 -2.029 2.176
H10 -0.784 4.076 -2.054
H11 -2.371 4.036 -1.286
H12 -0.963 4.576 -0.371
H13 -0.558 -0.053 1.199
H14 0.552 -0.470 -1.602
H15 1.465 0.120 -0.223
H16 1.903 -2.269 -0.711
H17 0.219 -2.662 -0.456
H18 2.059 -1.490 1.678
H19 1.736 -3.210 1.466
H20 -0.530 -2.565 1.836

SMILES: CC#C[C@@H](Cl)CCCO

---

atom x y z
C1 -3.177 2.442 0.967
C2 -3.312 1.397 1.778
C3 -2.638 0.076 1.563
O4 -1.784 0.151 0.433
C5 -1.518 -1.051 -0.151
C6 -0.280 -1.397 -0.497
O7 0.791 -0.629 -0.124
C8 1.785 -0.442 -1.056
C9 1.567 -0.572 -2.422
C10 2.623 -0.340 -3.299
C11 3.875 0.024 -2.821
C12 4.072 0.159 -1.449
C13 3.032 -0.075 -0.563
C14 -1.880 -0.307 2.840
N15 -0.538 -0.233 2.755
O16 -2.498 -0.618 3.840
H17 -2.560 2.388 0.082
H18 -3.680 3.372 1.184
H19 -3.919 1.446 2.672
H20 -3.393 -0.704 1.415
H21 -2.356 -1.708 -0.346
H22 -0.071 -2.314 -1.029
H23 0.586 -0.828 -2.796
H24 2.457 -0.437 -4.363
H25 4.687 0.206 -3.509
H26 5.042 0.446 -1.067
H27 3.168 0.020 0.505
H28 0.000 -0.472 3.568
H29 -0.079 -0.004 1.890

SMILES: C=C[C@@H](O/C=C\Oc1ccccc1)C(N)=O